## Bonds broken and formed (computed, gas phase, 298.15 K, bond dissociation enthalpies in kJ/mol, machine-learned potential, ±2 kJ/mol)

O=C(O)c1ccncc1 + [H][H] → O=CO + c1ccncc1
Broken: C-C in O=C(O)c1ccncc1 437, H-H in [H][H] 435
Formed: C-H in O=CO 412, C-H in c1ccncc1 468
ΔH = 872 - 880 = -8 kJ/mol